## Calculated bond dissociation enthalpies (gas phase, 298.15 K, ±0.4 kcal/mol)

### C[Si](C)(C)C=NN

| bond | radicals formed | bond dissociation enthalpy (kcal/mol) |
| --- | --- | --- |
| C-H | [CH2][Si](C)(C)C=NN + [H] | 101.4 |
| C-H | C[Si](C)(C)[C]=NN + [H] | 92.8 |
| C-Si | C[Si](C)C + [CH]=NN | 91.9 |
| C-Si | [CH3] + C[Si](C)C=NN | 90.4 |
| N-H | C[Si](C)(C)C=N[NH] + [H] | 89.7 |
| N-N | C[Si](C)(C)C=[N] + [NH2] | 57.1 |

### COCC(F)F

| bond | radicals formed | bond dissociation enthalpy (kcal/mol) |
| --- | --- | --- |
| C-F | COC[CH]F + [F] | 120.5 |
| C-H | COC[C](F)F + [H] | 102.1 |
| C-H | [CH2]OCC(F)F + [H] | 97.0 |
| C-H | CO[CH]C(F)F + [H] | 95.4 |
| C-C | [CH2]OC + F[CH]F | 90.4 |
| C-O | C[O] + [CH2]C(F)F | 85.6 |
| C-O | [CH3] + [O]CC(F)F | 84.4 |

### C#CC=CCC(F)(F)F

| bond | radicals formed | bond dissociation enthalpy (kcal/mol) |
| --- | --- | --- |
| C-C | [C]#C + [CH]=CCC(F)(F)F | 139.0 |
| C-H | [C]#CC=CCC(F)(F)F + [H] | 131.4 |
| C-F | C#CC=CC[C](F)F + [F] | 127.8 |
| C-H | C#CC=[C]CC(F)(F)F + [H] | 111.8 |
| C-C | [CH]=CC#C + [CH2]C(F)(F)F | 106.2 |
| C-H | C#C[C]=CCC(F)(F)F + [H] | 102.9 |
| C-H | C#CC=C[CH]C(F)(F)F + [H] | 84.4 |
| C-C | C#CC=C[CH2] + F[C](F)F | 82.2 |

### Sc1ccnc(S)c1

| bond | radicals formed | bond dissociation enthalpy (kcal/mol) |
| --- | --- | --- |
| C-H | Sc1[c]cnc(S)c1 + [H] | 114.4 |
| C-H | Sc1[c]c(S)ncc1 + [H] | 113.7 |
| C-H | Sc1c[c]nc(S)c1 + [H] | 107.9 |
| C-S | [SH] + Sc1c[c]ccn1 | 88.0 |
| S-H | [S]c1cc(S)ccn1 + [H] | 86.6 |
| C-S | Sc1c[c]ncc1 + [SH] | 85.0 |
| S-H | [S]c1ccnc(S)c1 + [H] | 84.4 |